# Calculated tautomeric equilibria (isolated molecules, 298.15 K, ±0.2 to 0.9 kcal/mol)

tautomer A: tautomer B; ΔH (A to B) (kcal/mol); ΔG (A to B) (kcal/mol)
OC(Cl)=CCl: O=C(Cl)CCl; -15.7; -16.1
CCOC1CC2CCCCC2(S(=O)(=O)N=c2cc[nH]cc2)C1: CCOC1CC2CCCCC2(S(=O)(=O)Nc2ccncc2)C1; -6.7; -6.2
CCC(O)C=C(O)CSC: CCC(O)CC(=O)CSC; -11.4; -11.6
CCC(O)CC(O)=CSC: CCC(O)CC(=O)CSC; -7.5; -7.6
NCC1CC(Cl)=C(O)O1: NCC1CC(Cl)C(=O)O1; -23.5; -23.1
CC(C)CN=C(O)OCCO: CC(C)CNC(=O)OCCO; -18.4; -18.6
O=NC(O)N[N+](=O)[O-]: O=C(NO)N[N+](=O)[O-]; -27.8; -28.0
O=[N+]([O-])NC(O)=NO: O=C(NO)N[N+](=O)[O-]; -8.3; -8.2
O=[N+]([O-])N=C(O)NO: O=C(NO)N[N+](=O)[O-]; -6.1; -6.6
C=C(O)OCOc1cccc(SC)c1: CSc1cccc(OCOC(C)=O)c1; -25.4; -26.0
NC(O)=CCCF: NC(=O)CCCF; -22.4; -23.3
N=C(O)CCCF: NC(=O)CCCF; -12.1; -12.7